**Computed reaction enthalpies from bond strengths (isolated molecules, 298.15 K, bond dissociation enthalpies in kJ/mol, machine-learned potential, ±2 kJ/mol)**

N#CCC(N)c1ccco1 + O -> N#CCC(N)O + c1ccoc1; broken C-C in N#CCC(N)c1ccco1 437, O-H in O 496; formed C-O in N#CCC(N)O 395, C-H in c1ccoc1 502; ΔH 933 - 897 = 36 kJ/mol